Calculated bonds broken and formed (isolated molecules, 298.15 K, bond dissociation enthalpies in kJ/mol, from a machine-learned potential, ±2 kJ/mol)

C=C(Cc1ccccc1)C1CO1 + ammonia (N) → C=C(CN)C1CO1 + benzene (c1ccccc1)
Broken: C-C in C=C(Cc1ccccc1)C1CO1 374.8, N-H in ammonia (N) 448.6
Formed: C-N in C=C(CN)C1CO1 300.4, C-H in benzene (c1ccccc1) 471.0
ΔH = 823.4 - 771.4 = 52.0 kJ/mol